# Electron affinities of radicals, calculated (isolated molecules, 298.15 K, from a machine-learned potential, ±3 kJ/mol)

radical: anion, electron affinity (kJ/mol)
- [O]P(=O)(O)Oc1cccc(CC(F)(F)F)c1: O=P([O-])(O)Oc1cccc(CC(F)(F)F)c1, 460